Geometry and vibrations (calculated, gas phase, Å, at the energy minimum)

**CS[C@H]1CC[C@H](c2cccs2)CC1, C11H16S2**

29
CS[C@H]1CC[C@H](c2cccs2)CC1
C 0.6259 1.6288 -0.0445
H 0.2812 5.0862 2.4685
H -0.9188 -1.0168 1.2801
C -0.4386 1.7180 1.0425
H 0.3439 -4.7552 -3.0337
H -0.0342 1.3191 1.9790
C 0.1294 -2.0692 -1.0417
H -2.1775 -1.1121 0.0614
H 0.2289 2.0881 -0.9540
H -0.4639 -2.2468 -3.1010
H 0.7806 3.4818 3.0246
S 0.8293 -3.1235 0.1310
H 1.3489 4.1079 1.4560
H 1.5120 2.1971 0.2408
H -2.4113 0.9536 1.4492
C 0.5132 4.0727 2.1504
C -1.6675 0.9031 0.6536
C -0.0394 -2.7243 -2.2301
C -0.2191 -0.6490 -0.7195
S -0.9734 3.4167 1.3750
C 0.3951 -4.0790 -2.1946
H -0.6274 -0.2186 -1.6406
C 0.8901 -4.4321 -0.9739
H -2.1185 1.3495 -0.2381
H 1.4508 -0.2628 0.5803
H 1.7611 0.1212 -1.1035
C 1.0059 0.1765 -0.3183
C -1.2949 -0.5478 0.3656
H 1.2881 -5.3831 -0.6645

Frequencies (harmonic, cm-1): 21, 44, 63, 84, 138, 172, 174, 224, 238, 277, 301, 335, 408, 448, 453, 466, 533, 604, 642, 700, 705, 741, 761, 786, 799, 838, 856, 874, 909, 912, 914, 964, 974, 996, 1009, 1045, 1060, 1073, 1098, 1114, 1119, 1167, 1208, 1211, 1239, 1246, 1284, 1303, 1318, 1326, 1333, 1358, 1374, 1376, 1382, 1386, 1413, 1477, 1483, 1486, 1488, 1493, 1495, 1504, 1579, 3008, 3010, 3018, 3024, 3027, 3032, 3043, 3079, 3082, 3085, 3088, 3129, 3144, 3204, 3223, 3256
Zero-point energy: 6.711 eV
Entropy at 298.15 K (vibrations below 60 cm^-1 counted as 60): 482.4 J/(mol K)
Rotational constants (GHz): 2.054, 0.250, 0.246

**O=C1[C@@H](CO)CC[C@H]1c1ccc(Cl)cc1, C12H13ClO2**

28
O=C1[C@@H](CO)CC[C@H]1c1ccc(Cl)cc1
C -1.2939 0.0436 -0.2893
H -0.3069 -0.3395 3.0037
C 1.1875 0.5991 1.7708
H 3.7746 -0.0178 0.8211
C -2.3682 1.2447 -2.5648
H 1.2351 1.3734 1.0014
O 0.6875 -2.2526 -0.2941
H -1.8726 -1.8058 -1.2111
H -0.8388 2.0578 0.3218
C -2.3991 -0.1388 -2.4407
C 0.6014 -1.3492 0.5060
C -0.7086 -0.6612 0.9185
H 1.7212 0.9660 2.6448
H 2.6941 0.0302 -0.5739
H 2.0439 -1.3663 2.0478
C 1.7744 -0.6988 1.2218
C -1.2704 1.4277 -0.4424
Cl -3.0446 1.9914 -3.9721
H -1.7895 3.1083 -1.6862
H -0.9166 1.1034 2.2138
H -2.8409 -0.7403 -3.2211
O 3.5137 -1.8087 -0.0677
H 2.7843 -2.3153 -0.4419
C -0.2730 0.2372 2.0784
C 2.9813 -0.5579 0.3061
H -1.4091 -1.4363 1.2308
C -1.8603 -0.7289 -1.3068
C -1.8065 2.0344 -1.5746

Frequencies (harmonic, cm-1): 22, 42, 70, 100, 152, 162, 215, 222, 286, 307, 327, 362, 399, 416, 436, 482, 526, 542, 571, 614, 636, 650, 694, 721, 793, 806, 840, 855, 889, 932, 951, 962, 983, 1002, 1034, 1042, 1073, 1088, 1115, 1124, 1131, 1164, 1174, 1189, 1204, 1216, 1222, 1262, 1278, 1309, 1324, 1336, 1343, 1351, 1366, 1388, 1434, 1453, 1501, 1512, 1520, 1532, 1619, 1644, 1778, 2992, 3025, 3045, 3056, 3074, 3092, 3114, 3119, 3194, 3196, 3213, 3214, 3769
Zero-point energy: 6.187 eV
Entropy at 298.15 K (vibrations below 60 cm^-1 counted as 60): 481.9 J/(mol K)
Rotational constants (GHz): 1.092, 0.261, 0.248

**CC(=O)NCC(=O)/C=C/CC(C)(C)C, C11H19NO2**

33
CC(=O)NCC(=O)/C=C/CC(C)(C)C
H 4.6048 -1.6652 1.5323
H 4.4555 -1.8526 -0.2170
H 4.8098 -0.2662 0.4754
C 2.4935 0.0363 1.9037
C 2.7484 -0.8978 0.7242
N -3.3858 1.1324 -0.7993
C -4.4742 0.3304 -0.7378
H -3.4549 2.1334 -0.8711
H 0.9279 -2.0497 1.0689
H 2.1372 -2.8816 0.0832
H 3.0187 0.9836 1.7705
H -1.8936 -0.1115 -1.5712
C -1.0486 1.7033 -0.7999
H 1.4314 0.2536 2.0176
H -1.9227 0.0026 0.1737
H 0.1608 -0.7100 -0.6288
H -6.3138 0.8662 0.1698
H 2.5478 -0.9026 -1.4145
O -4.3730 -0.8826 -0.6449
C 4.2435 -1.1871 0.6211
H 2.3681 -2.7171 1.8244
H 2.8467 -0.4186 2.8297
H -5.7244 2.0973 -0.9626
C 0.3831 1.3677 -0.7447
H 2.9009 0.6849 -0.7373
C 0.8588 0.1197 -0.6572
O -1.4151 2.8618 -0.8863
H -6.4140 0.5727 -1.5601
C 2.3098 -0.2218 -0.5912
C 1.9973 -2.2108 0.9326
C -2.0644 0.5801 -0.7428
C -5.8095 1.0286 -0.7803
H 1.0500 2.2208 -0.7800

Frequencies (harmonic, cm-1): 17, 31, 43, 48, 53, 71, 98, 158, 177, 189, 222, 246, 268, 276, 283, 306, 335, 349, 390, 409, 449, 465, 491, 531, 583, 627, 646, 651, 747, 822, 849, 916, 935, 952, 954, 962, 994, 1003, 1012, 1016, 1037, 1059, 1062, 1111, 1162, 1190, 1228, 1235, 1253, 1276, 1280, 1296, 1328, 1332, 1366, 1392, 1404, 1406, 1413, 1432, 1480, 1481, 1487, 1489, 1491, 1493, 1502, 1512, 1516, 1524, 1548, 1690, 1728, 1744, 3016, 3024, 3026, 3030, 3037, 3059, 3067, 3071, 3100, 3102, 3104, 3106, 3107, 3111, 3143, 3151, 3159, 3174, 3627
Zero-point energy: 7.795 eV
Entropy at 298.15 K (vibrations below 60 cm^-1 counted as 60): 554.8 J/(mol K)
Rotational constants (GHz): 1.386, 0.239, 0.216

**C=CCN=C, C4H7N**

12
C=CCN=C
H -0.9566 -0.7096 -0.3497
H -1.9143 -0.0697 1.4803
C 0.9451 0.1736 -0.7694
C 0.5241 0.8428 -1.8402
H 0.4418 -1.7584 -0.0492
H 1.1919 1.4754 -2.4062
H 1.9708 0.2651 -0.4345
H -0.5010 0.7717 -2.1793
C 0.0700 -0.7347 0.0363
H -0.9535 0.1973 3.0572
C -0.9561 -0.0740 2.0077
N 0.1378 -0.3794 1.4470

Frequencies (harmonic, cm-1): 83, 128, 303, 440, 487, 624, 718, 934, 939, 992, 1012, 1026, 1049, 1154, 1236, 1266, 1313, 1356, 1462, 1486, 1496, 1695, 1705, 2986, 3021, 3058, 3145, 3170, 3174, 3239
Zero-point energy: 2.771 eV
Entropy at 298.15 K (vibrations below 60 cm^-1 counted as 60): 315.1 J/(mol K)
Rotational constants (GHz): 15.824, 2.727, 2.615

**CC(=O)O[C@@H](Cc1ccc([N+](=O)[O-])cc1)C(=O)O, C11H11NO6**

29
CC(=O)O[C@@H](Cc1ccc([N+](=O)[O-])cc1)C(=O)O
O -1.4791 -2.3012 1.6787
C 0.6811 0.3817 1.0158
H -1.2239 2.6479 2.7061
H -0.4669 0.2774 2.8256
H 0.5838 -3.0159 0.3388
C 1.1151 -1.0577 1.0773
C -0.1534 0.9062 2.0031
H -0.5060 -1.2095 -3.6366
O -1.3340 4.8146 1.7164
O -0.3265 -3.5765 -1.8070
N -0.6038 4.4093 0.8240
C 0.1243 -2.5031 -2.1000
C 0.2759 -1.9513 -3.4809
O -2.0027 -1.4079 -0.3165
O -0.2128 5.0836 -0.1172
C 0.2989 -1.9777 0.1708
O 0.5606 -1.6103 -1.1727
H 1.0241 -1.4309 2.0962
C -0.5830 2.2256 1.9488
C -0.1628 3.0104 0.8882
C 0.6673 2.5241 -0.1100
H 1.2369 -1.4566 -3.5927
C -1.1907 -1.8544 0.4412
H 0.9714 3.1736 -0.9152
H 0.1671 -2.7514 -4.2040
H -2.4335 -2.2044 1.7903
H 1.7292 0.8038 -0.8078
H 2.1582 -1.1534 0.7773
C 1.0854 1.2039 -0.0378

Frequencies (harmonic, cm-1): 21, 34, 42, 55, 64, 79, 90, 107, 114, 164, 184, 253, 285, 308, 354, 370, 383, 418, 436, 502, 529, 533, 585, 597, 624, 640, 651, 684, 706, 747, 776, 790, 851, 855, 870, 871, 954, 962, 987, 997, 1016, 1037, 1056, 1071, 1110, 1125, 1134, 1165, 1199, 1230, 1237, 1265, 1290, 1335, 1339, 1347, 1376, 1387, 1411, 1428, 1451, 1481, 1484, 1488, 1536, 1586, 1652, 1656, 1815, 1843, 3066, 3067, 3093, 3122, 3144, 3184, 3187, 3202, 3235, 3235, 3769
Zero-point energy: 5.909 eV
Entropy at 298.15 K (vibrations below 60 cm^-1 counted as 60): 560.0 J/(mol K)
Rotational constants (GHz): 0.802, 0.223, 0.199

**CO[P@@](C)(=O)OCC1CC1, C6H13O3P**

23
CO[P@@](C)(=O)OCC1CC1
C 0.8767 0.4142 3.1359
H -1.4233 2.2158 -0.0480
H -1.0020 -2.7097 -1.8529
O 0.2241 2.0005 1.1965
O 1.1165 -0.2421 0.5574
C -0.3671 2.4752 -0.0182
H 1.5751 -2.0527 -0.2249
H 0.1432 2.0418 -0.8768
H 1.1667 -0.5332 -2.2029
H -1.6989 -0.4387 -1.0551
H 1.8795 0.8290 3.0732
H -1.1586 0.2788 -2.6481
C 0.7196 -1.3800 -0.2357
H 0.2846 0.9871 3.8452
C -0.6040 -1.8524 -2.3755
P 0.0882 0.4630 1.5422
H 0.9285 -0.6211 3.4652
O -1.2647 -0.0928 1.4672
H -0.4389 -1.9999 -3.4311
H -0.2458 3.5526 -0.0201
C 0.3644 -0.9765 -1.6291
C -1.0315 -0.4922 -1.9032
H -0.1323 -1.8669 0.2388

Frequencies (harmonic, cm-1): 52, 58, 88, 92, 129, 185, 191, 198, 251, 261, 297, 355, 380, 456, 493, 532, 735, 788, 808, 825, 835, 854, 913, 930, 936, 961, 1036, 1044, 1074, 1090, 1106, 1138, 1190, 1207, 1214, 1216, 1229, 1285, 1323, 1347, 1384, 1448, 1465, 1467, 1478, 1482, 1504, 1508, 1515, 1523, 3051, 3062, 3062, 3118, 3133, 3142, 3148, 3157, 3162, 3166, 3170, 3232, 3244
Zero-point energy: 5.252 eV
Entropy at 298.15 K (vibrations below 60 cm^-1 counted as 60): 454.7 J/(mol K)
Rotational constants (GHz): 1.965, 0.807, 0.694